Geometry (calculated, gas phase, Å, at the energy minimum):

15
C5H7NO2
C 0.1817 0.9936 -2.8246
H -1.0433 -1.6080 2.3620
H 0.7684 0.8530 -3.7222
C -0.0932 0.2457 -0.4219
H -0.7560 1.0931 -0.2276
H 0.7007 -1.0007 -2.0209
H 0.6262 -1.7626 2.8752
O 0.3770 1.1873 2.1568
O -0.9595 0.1543 -2.7063
N 0.4526 -0.4221 0.5114
C 0.1495 -0.0889 -1.8342
C -0.1981 -1.0584 2.7740
C 0.2089 0.0362 1.8337
H 0.0362 2.0150 -2.4965
H -0.4511 -0.6376 3.7410
SMILES: CC(=O)/N=C/[C@@H]1CO1

14
C5H6N2O
C 0.0160 -0.8495 0.1867
H -0.7228 2.4968 -0.2412
C 0.1749 2.5809 0.3698
C 0.5242 1.2450 0.9510
N 0.6570 0.2213 -0.0318
O 0.7374 1.0355 2.1190
H 0.7623 -1.7322 -1.5999
C 0.1568 -2.0209 -0.7442
N -2.1917 -2.8700 -1.5317
H 0.0272 3.3009 1.1669
H 0.6612 -2.8347 -0.2195
H 0.9817 2.9043 -0.2857
C -1.1485 -2.5060 -1.1933
H -0.6356 -0.9713 1.0540
SMILES: CC(=O)/N=C/CC#N

17
C5H9NO2
H -2.7964 0.3747 2.1087
H 2.3356 0.4489 -1.9190
H 1.5959 1.0091 0.4568
C -2.4716 0.7061 1.1234
C 0.1440 -1.2635 0.0670
O -0.2034 1.4620 1.0352
O 2.3747 0.5236 0.1500
C 0.5869 -0.5284 -1.1593
H -2.9765 0.0810 0.3886
H -0.0083 0.3726 -1.3033
H 0.4588 -1.1693 -2.0335
N -0.5664 -0.8040 1.0171
C 2.0680 -0.1519 -1.0449
H -2.7285 1.7505 0.9832
C -0.9864 0.5316 1.0201
H 2.6797 -1.0551 -1.0658
H 0.4939 -2.2880 0.1758
SMILES: CC(=O)/N=C\CCO

15
C4H8N2O
H -1.9858 -2.1152 0.1401
H -1.7872 -0.5783 1.9585
H -0.3915 -1.0533 -1.4623
C 1.6516 1.9440 -0.6785
H 2.4075 1.1889 -0.4671
H -0.3787 -2.6769 0.4900
O -0.3039 1.5261 -2.0009
C -0.4650 -0.7689 -0.4082
C -1.0200 -1.7932 0.5377
N -1.1793 -1.3865 1.9168
C 0.3471 1.2827 -1.0130
H 1.9665 2.5762 -1.5014
N -0.1000 0.3823 -0.0133
H -0.2892 -1.0655 2.2757
H 1.5279 2.5375 0.2258
SMILES: CC(=O)/N=C/CN

15
C4H8N2O
C -0.0860 -1.5377 -0.2040
C -0.8866 -0.8319 -1.2631
C 0.2519 0.2588 1.2930
H 1.9206 1.0538 0.2271
H -0.4399 -1.0985 -2.2230
N -0.8765 0.6115 -1.1308
H -1.8842 -1.2913 -1.2571
H -1.1860 1.0437 -1.9887
H 1.2478 2.1210 1.4896
H -1.4904 0.9161 -0.3873
N 0.4257 -1.0593 0.8489
H 2.2281 0.7037 1.9284
O -0.7794 0.6143 1.8221
H 0.0603 -2.6023 -0.3816
C 1.4945 1.0979 1.2264
SMILES: CC(=O)/N=C\CN

14
C4H7NO2
N 0.0994 -0.3061 -0.0082
H 0.2914 0.5522 -2.5086
H 0.5592 1.7133 2.2975
O -1.9461 -0.9328 -0.8723
H 1.8176 -0.3326 1.1493
H -0.9578 -0.5280 -3.1941
C 0.5106 0.6285 2.1549
H 0.5726 -1.1769 -2.5546
C -0.3626 0.3478 0.9791
H 0.0202 0.2153 3.0431
O 1.7961 0.0950 2.0149
C -0.1977 -0.4172 -2.4288
C -0.8124 -0.5722 -1.0717
H -1.3906 0.7135 0.9994
SMILES: CC(=O)/N=C/CO